Computed enthalpies of isomers (gas phase, 298.15 K, ±2 kJ/mol)

**C12H10F3N3OS**

isomer,ΔH relative to the lowest isomer listed (kJ/mol)
CC(=O)c1ccc([C@H](C)c2csc(C(F)(F)F)n2)nn1,0
CS/C(=N/O)c1cc2cnc(C(F)(F)F)nc2cc1C,33

**C5H9ClN2O2**

isomer,ΔH relative to the lowest isomer listed (kJ/mol)
NC(=O)CN(C=O)CCCl,0
CC(=O)NCOC(=N)CCl,54

**C5H7N3O2S**

isomer,ΔH relative to the lowest isomer listed (kJ/mol)
CNc1cnc(NC(=O)O)s1,0
COC(=O)c1nc(CN)ns1,57
COC(=O)CNc1nncs1,117
COc1nnsc1NC(C)=O,142
Nc1nocc1NC(=O)CS,151
CC(=O)c1nsnc1CNO,216
COCSc1cc(O)nnn1,270